**Bond strengths of Oc1cccc(Cl)n1 (computed, gas phase, 298.15 K, ±0.5 kcal/mol)**

{"bond": "C-Cl", "radicals_formed": "Oc1ccc[c]n1 + [Cl]", "bond_dissociation_enthalpy_kcal_per_mol": 93.7}
{"bond": "O-H", "radicals_formed": "[O]c1cccc(Cl)n1 + [H]", "bond_dissociation_enthalpy_kcal_per_mol": 96.4}
{"bond": "C-H", "radicals_formed": "Oc1c[c]cc(Cl)n1 + [H]", "bond_dissociation_enthalpy_kcal_per_mol": 113.0}
{"bond": "C-O", "radicals_formed": "[OH] + Clc1ccc[c]n1", "bond_dissociation_enthalpy_kcal_per_mol": 115.7}
{"bond": "C-H", "radicals_formed": "Oc1[c]ccc(Cl)n1 + [H]", "bond_dissociation_enthalpy_kcal_per_mol": 115.9}
{"bond": "C-H", "radicals_formed": "Oc1cc[c]c(Cl)n1 + [H]", "bond_dissociation_enthalpy_kcal_per_mol": 116.1}